Computed forces (±0.009 eV/Å), one bond to hydrogen stretched or pressed. Atoms in the order of the SMILES, hydrogens last

molecule	bond	relaxed length (Å)	length (Å)	force on H, away from its neighbour (eV/Å)	energy above the relaxed shape (eV)
C[Si](C)(C)/C=C\Cc1ccc(F)cc1	C4–H22	1.090	0.959	6.379	0.367
N[C@@](O)(Cl)Cc1ccccc1	C8–H18	1.081	0.951	6.690	0.382
CN(C)C1COOC1	C1–H11	1.087	1.303	-3.992	0.529
COCCC(=O)OC(=O)COC(F)(F)F	C3–H20	1.095	1.315	-3.695	0.501